Calculated geometry (isolated molecules, Å, at the energy minimum):

37
C12H21BrN2O
C 2.12 0.78 2.92
H 1.95 -0.22 1.04
C -1.95 0.44 -0.09
H 1.29 2.19 0.25
H -1.21 0.00 3.01
C -0.59 -1.59 0.29
C 1.30 0.02 1.88
Br -1.63 -2.28 1.79
C -0.58 -0.04 0.16
H -1.04 -3.36 -0.81
H -0.42 2.64 0.39
H 0.65 2.79 1.77
H -1.46 -0.00 -4.45
H 0.43 -1.91 0.50
C 0.22 0.24 -1.15
C -1.11 -2.28 -0.96
N -3.02 0.84 -0.28
C -0.95 0.94 2.52
O -0.57 -0.33 -4.63
H 2.54 1.70 2.52
C 0.42 2.17 0.90
H 1.52 1.03 3.80
C -0.29 -1.86 -2.17
H 1.27 -0.07 -0.97
H -0.52 1.60 3.27
H 0.21 1.31 -1.34
C 0.23 0.05 -3.54
H 2.95 0.16 3.26
H -0.70 -2.31 -3.07
H 1.21 -0.39 -3.73
H 0.99 -0.93 2.32
H -1.87 1.41 2.17
H 0.33 1.13 -3.47
H -2.15 -2.02 -1.11
N -0.35 -0.42 -2.30
H 0.75 -2.20 -2.06
C 0.05 0.76 1.37

Structure: CCC(C)(C)[C@@]1(C#N)CN(CO)CC[C@@H]1Br

43
C14H20N6O2S
H -0.41 3.92 2.42
C 2.80 0.51 2.84
S -0.58 -0.44 -3.74
C 0.76 0.49 -1.40
H -0.29 -3.27 -0.42
C 1.52 0.09 0.91
H 2.44 1.74 -0.80
O 0.83 1.76 2.50
H -2.08 -0.39 -1.15
H 1.00 2.65 -1.31
H 0.00 -2.17 -1.75
H -1.21 -2.51 1.74
H -2.34 -2.83 -1.47
H -1.36 0.89 1.32
N 3.71 -0.37 2.43
N -1.99 1.54 -3.56
H 1.22 -2.36 -0.48
H 0.82 2.92 0.83
N 2.50 -0.74 0.51
C -0.51 -1.68 1.62
C 1.61 1.77 -1.50
H 1.40 -0.35 -1.68
C 0.15 -2.31 -0.68
O -0.86 3.19 1.98
H -1.19 1.80 -0.18
N -1.83 0.52 -4.31
C -0.63 1.31 0.62
H 2.01 1.86 -2.50
C 1.68 0.81 2.08
H 2.98 0.99 3.79
C -0.32 0.62 -2.43
C 0.09 2.36 1.42
N -1.15 1.64 -2.50
C -2.74 -2.34 -0.58
H -0.81 -0.89 2.31
H -2.54 -0.52 0.52
C -0.52 -1.21 0.16
C -2.00 -1.04 -0.27
H 0.47 -2.04 1.92
N 3.57 -0.95 1.24
C 0.26 0.18 0.05
H -2.68 -3.04 0.25
H -3.79 -2.13 -0.76

Structure: CCC(C)(C)[C@@]1([C@H](C)c2nnns2)C[C@@H](O)Oc2cnnnc21

54
C20H30N2OS
H 0.48 1.41 0.59
H -3.27 -0.61 0.56
C 0.72 0.87 -3.09
O -1.13 -2.06 -2.01
H -4.14 0.26 -3.40
H -0.83 -2.73 2.05
H -1.56 -0.60 2.88
C -0.45 1.51 -2.30
N 1.80 -0.15 0.84
H 0.55 -1.24 -3.62
C 3.62 -0.19 2.28
H 2.11 -1.92 -0.26
C 2.15 1.68 2.50
H -2.70 -2.11 -0.19
H 5.25 -0.22 3.67
H -2.85 -1.98 1.56
H -1.13 2.02 -2.97
C -2.69 0.37 -1.81
H 2.74 3.01 4.07
H -3.14 1.22 -1.29
H -0.64 -2.80 -1.65
C -0.41 -0.89 -1.78
C -1.11 -0.04 2.06
C 4.37 0.30 3.33
H -1.69 1.93 2.73
S 3.84 -1.69 1.39
H -2.79 1.30 -3.79
C -0.43 -0.26 -0.38
H 1.32 0.92 -0.86
C -0.33 -2.25 1.21
C 2.67 -1.08 0.14
C 0.75 -0.63 -2.74
C 0.81 0.54 0.02
H 1.67 1.35 -2.87
H -3.12 -0.53 -1.38
H 1.72 -0.94 -2.35
C -2.57 -1.44 0.66
C -1.87 1.27 1.88
H -0.09 0.16 2.36
H -0.33 -2.96 0.38
H -2.94 1.11 1.81
H 3.22 -0.58 -0.67
H -2.58 -0.45 -3.80
C -3.07 0.38 -3.29
C 2.98 2.09 3.55
H 1.30 2.28 2.23
C -1.12 -0.98 0.83
H -0.09 2.27 -1.60
C 2.48 0.50 1.84
N 4.06 1.44 3.97
H -1.56 1.80 0.98
C -1.19 0.37 -1.59
H 0.69 -2.03 1.50
H 0.55 0.99 -4.16

Structure: CCC(C)(C)[C@@]1(CN2CSc3cnccc32)[C@]2(O)CCC[C@@]21CC